## Calculated geometry and vibrations (gas phase, Å, at the energy minimum)

### COc1nnc(CN/C=N\[C@H]2CC[C@H]3CC[C@H]3C2)[nH]1, C13H21N5O

Vibrational wavenumbers, cm⁻¹: 25, 35, 42, 61, 85, 116, 141, 152, 168, 185, 211, 240, 271, 293, 300, 324, 350, 369, 391, 432, 470, 502, 518, 532, 557, 635, 651, 667, 707, 714, 720, 739, 761, 778, 810, 817, 885, 894, 929, 939, 943, 958, 965, 984, 995, 1005, 1023, 1035, 1063, 1070, 1082, 1104, 1114, 1120, 1135, 1148, 1190, 1193, 1204, 1207, 1220, 1234, 1241, 1262, 1262, 1272, 1281, 1296, 1310, 1333, 1343, 1361, 1369, 1382, 1393, 1399, 1404, 1421, 1439, 1467, 1476, 1483, 1487, 1489, 1492, 1494, 1498, 1505, 1515, 1518, 1590, 1632, 1713, 2968, 3015, 3026, 3042, 3045, 3053, 3054, 3056, 3061, 3062, 3064, 3086, 3092, 3104, 3108, 3123, 3134, 3145, 3182, 3600, 3624
Zero-point energy: 217.5 kcal/mol
Entropy at 298.15 K (vibrations below 60 cm^-1 counted as 60): 559.3 J/(mol K)
Rotational constants (GHz): 0.561, 0.275, 0.201

40
COc1nnc(CN/C=N\[C@H]2CC[C@H]3CC[C@H]3C2)[nH]1
H 1.111 2.235 1.821
H -0.666 -0.727 3.165
H -0.707 3.926 -1.941
C -1.119 3.041 -1.463
H 1.880 -1.661 0.342
H 0.510 1.276 3.993
H -0.393 -3.115 -4.199
C 0.682 1.225 1.855
C -0.691 -0.125 -3.125
H -1.067 -1.109 0.903
H -2.190 3.202 -1.334
H 0.542 -1.167 4.356
H -0.944 -1.715 -5.166
C 1.127 -1.122 0.920
C 0.963 0.636 3.236
N -1.066 0.569 -2.019
N -0.422 1.961 -3.591
C -0.248 -1.773 0.630
C -1.222 2.039 0.738
H -2.301 2.086 0.601
C -0.867 1.883 -2.371
N -0.539 2.858 -0.142
H 0.462 2.742 -0.146
N -0.768 1.297 1.667
H 2.450 0.550 0.878
C 1.057 -1.732 2.343
H 1.098 0.697 -0.225
C 0.409 -0.780 3.345
N -0.312 0.661 -4.089
C -0.308 -2.046 -4.349
H 0.720 -1.763 -4.559
H 0.563 -3.656 1.403
H 1.999 -2.117 2.737
H 2.044 0.638 3.407
O -0.740 -1.452 -3.117
H -0.767 -3.066 2.424
C 0.057 -2.767 1.777
C 1.375 0.371 0.782
H -0.410 -2.178 -0.369
H -1.303 0.181 -1.121

### COc1nnc(Cl)c(N(C)C)n1, C6H9ClN4O

Vibrational wavenumbers, cm⁻¹: 51, 77, 89, 108, 165, 186, 205, 209, 246, 254, 312, 363, 371, 409, 456, 485, 556, 636, 681, 725, 740, 802, 911, 1024, 1075, 1093, 1127, 1138, 1147, 1166, 1187, 1212, 1259, 1301, 1334, 1408, 1453, 1462, 1489, 1492, 1496, 1500, 1506, 1508, 1518, 1548, 1552, 1608, 3030, 3042, 3063, 3105, 3114, 3145, 3166, 3175, 3180
Zero-point energy: 101.0 kcal/mol
Entropy at 298.15 K (vibrations below 60 cm^-1 counted as 60): 457.9 J/(mol K)
Rotational constants (GHz): 1.307, 0.602, 0.423

21
COc1nnc(Cl)c(N(C)C)n1
H 1.523 3.901 0.938
H -0.306 -3.421 -1.613
C 0.333 1.584 0.430
H 0.492 4.129 2.380
C 0.546 3.718 1.378
H -0.176 -3.382 1.093
H -1.263 -1.997 -2.039
N 0.096 0.286 0.643
O 0.321 2.316 1.542
C 0.087 -0.496 -0.425
H 0.553 -1.886 1.713
N -0.171 -1.813 -0.247
Cl 0.740 -0.826 -3.103
N 0.549 2.188 -0.726
C 0.425 0.109 -1.682
N 0.626 1.387 -1.804
H -1.202 -2.017 1.590
H -1.785 -3.030 -0.715
C -0.913 -2.608 -1.217
C -0.257 -2.298 1.121
H -0.217 4.156 0.740

### COc1nnc(F)c(C#Cc2cccnn2)n1, C10H6FN5O

Vibrational wavenumbers, cm⁻¹: 15, 32, 42, 92, 105, 123, 167, 213, 216, 251, 276, 366, 370, 377, 426, 442, 478, 520, 536, 558, 594, 638, 656, 716, 719, 758, 796, 808, 824, 829, 964, 972, 1013, 1034, 1063, 1100, 1109, 1139, 1156, 1185, 1187, 1207, 1216, 1304, 1337, 1401, 1427, 1446, 1480, 1498, 1507, 1512, 1571, 1589, 1595, 1620, 2297, 3064, 3147, 3181, 3198, 3210, 3222
Zero-point energy: 97.1 kcal/mol
Entropy at 298.15 K (vibrations below 60 cm^-1 counted as 60): 502.2 J/(mol K)
Rotational constants (GHz): 1.296, 0.180, 0.158

23
COc1nnc(F)c(C#Cc2cccnn2)n1
N 0.799 -2.842 -2.583
C 1.747 -1.031 -1.610
H -0.423 -5.124 -2.590
N 1.394 3.183 1.827
C 0.208 4.435 3.347
N -0.461 -1.563 -1.004
C 0.505 0.340 0.033
C 0.331 2.376 1.700
C -0.926 3.633 3.257
H -1.809 3.853 3.839
C 0.467 1.283 0.788
F 2.795 -0.238 -1.477
N 1.853 -2.025 -2.434
C -0.867 2.559 2.400
O -1.349 -3.360 -1.996
H -2.183 -4.966 -2.861
H -1.021 -4.104 -3.909
H -1.691 1.877 2.257
C -1.225 -4.460 -2.903
N 1.327 4.215 2.656
C 0.578 -0.764 -0.861
C -0.287 -2.574 -1.873
H 0.240 5.297 3.998

### COc1nnc(N(C)/C=C\C#N)[nH]1, C7H9N5O

Vibrational wavenumbers, cm⁻¹: 16, 37, 70, 103, 110, 140, 166, 167, 242, 252, 315, 342, 368, 392, 408, 458, 557, 577, 607, 683, 724, 726, 732, 814, 921, 982, 998, 1015, 1039, 1071, 1106, 1147, 1181, 1190, 1224, 1231, 1296, 1383, 1438, 1461, 1473, 1482, 1494, 1505, 1512, 1516, 1538, 1625, 1653, 1689, 2259, 3048, 3064, 3126, 3146, 3164, 3185, 3210, 3224, 3680
Zero-point energy: 106.2 kcal/mol
Entropy at 298.15 K (vibrations below 60 cm^-1 counted as 60): 476.4 J/(mol K)
Rotational constants (GHz): 3.186, 0.337, 0.308

22
COc1nnc(N(C)/C=C\C#N)[nH]1
N -2.295 -0.573 0.327
O -2.883 0.213 -1.824
N -0.710 0.195 -1.003
C 3.966 0.451 1.678
N -1.063 -0.662 0.996
C -4.247 -0.100 -1.515
C 2.815 -0.105 2.301
H 1.715 -0.119 -1.560
C -2.043 -0.063 -0.834
H -0.289 0.673 -1.778
H 3.062 -0.261 -0.449
C 1.600 -0.299 1.746
C -0.158 -0.197 0.187
H -4.347 -1.162 -1.303
H 2.306 1.317 -0.683
N 1.197 -0.087 0.455
N 4.918 0.918 1.206
H 2.923 -0.364 3.342
H 0.801 -0.667 2.374
H -4.573 0.470 -0.649
H -4.813 0.174 -2.396
C 2.118 0.245 -0.617

### COc1nnc(N(CNC(C)=O)C[C@H]2C[C@H]3COC[C@H]3[C@@H](F)S2)o1, C14H21FN4O4S

Vibrational wavenumbers, cm⁻¹: 12, 24, 26, 30, 39, 57, 64, 82, 85, 89, 117, 130, 160, 166, 171, 187, 228, 239, 257, 271, 289, 300, 333, 347, 385, 390, 409, 436, 448, 464, 506, 519, 558, 606, 630, 637, 648, 671, 688, 695, 714, 730, 747, 754, 778, 820, 861, 900, 932, 946, 961, 971, 980, 982, 1003, 1016, 1026, 1040, 1060, 1061, 1073, 1087, 1090, 1094, 1105, 1125, 1148, 1160, 1187, 1190, 1191, 1223, 1232, 1234, 1258, 1274, 1278, 1291, 1293, 1314, 1323, 1337, 1343, 1357, 1362, 1368, 1379, 1392, 1403, 1406, 1415, 1418, 1432, 1462, 1472, 1482, 1486, 1493, 1495, 1503, 1504, 1511, 1514, 1526, 1551, 1627, 1721, 1737, 2997, 3028, 3032, 3032, 3049, 3051, 3061, 3064, 3077, 3087, 3094, 3107, 3113, 3120, 3123, 3146, 3147, 3151, 3184, 3189, 3635
Zero-point energy: 230.2 kcal/mol
Entropy at 298.15 K (vibrations below 60 cm^-1 counted as 60): 684.4 J/(mol K)
Rotational constants (GHz): 0.285, 0.144, 0.104

45
COc1nnc(N(CNC(C)=O)C[C@H]2C[C@H]3COC[C@H]3[C@@H](F)S2)o1
H 1.733 -4.153 -2.264
H -0.535 5.105 4.818
H 0.420 1.734 -1.871
H -3.983 1.618 -4.224
C -1.196 -0.233 0.331
H 2.752 -2.783 -1.754
H -1.711 0.057 1.245
C -0.450 1.124 -1.647
S 0.882 -0.958 1.955
N -0.401 4.154 1.152
O -0.584 2.050 1.847
C 2.348 -1.872 1.482
H 2.961 -1.915 2.382
O 3.035 -4.581 -0.760
H -0.359 0.151 -2.115
C -0.507 2.099 0.490
N -0.498 0.933 -0.206
H -1.684 2.767 -2.087
H 1.531 -3.790 1.741
H -3.686 2.935 -3.074
O -2.690 -0.168 -2.653
N -1.614 1.770 -2.202
H 0.433 -4.027 -0.246
C 3.319 -4.016 0.511
H -1.948 -0.551 -0.395
H -0.257 -2.064 -1.416
C 0.468 -1.921 -0.610
C -0.508 3.367 2.159
H -1.286 5.568 3.262
C -3.837 1.864 -3.175
H 0.479 5.423 3.379
H 4.164 -3.327 0.434
C 2.048 -3.256 0.945
C 1.181 -3.237 -0.337
H -4.734 1.569 -2.637
N -0.422 3.301 0.018
H 3.579 -4.829 1.183
O -0.564 3.631 3.447
C 2.182 -3.654 -1.409
C -0.276 -1.419 0.619
C -0.470 5.032 3.739
C -2.678 1.054 -2.653
H -0.916 -2.221 0.996
F 3.095 -1.168 0.532
H 1.184 -1.163 -0.932

### COc1nnc(N(CNC(C)=O)C[C@H]2C[C@@H]3COC[C@H]3[C@H](F)S2)o1, C14H21FN4O4S

Vibrational wavenumbers, cm⁻¹: 22, 28, 39, 43, 53, 60, 68, 79, 85, 97, 114, 135, 155, 159, 169, 179, 214, 221, 242, 264, 286, 298, 336, 348, 360, 379, 402, 427, 436, 450, 480, 519, 530, 561, 610, 625, 649, 651, 680, 695, 701, 714, 748, 755, 801, 857, 870, 904, 935, 945, 968, 979, 981, 998, 1006, 1026, 1038, 1054, 1062, 1072, 1087, 1089, 1099, 1103, 1114, 1137, 1144, 1160, 1183, 1191, 1198, 1216, 1231, 1231, 1237, 1248, 1280, 1285, 1292, 1310, 1325, 1336, 1339, 1353, 1366, 1376, 1392, 1397, 1406, 1412, 1424, 1429, 1438, 1460, 1478, 1480, 1485, 1486, 1494, 1496, 1504, 1511, 1529, 1536, 1553, 1630, 1721, 1727, 3002, 3019, 3021, 3023, 3045, 3056, 3059, 3063, 3065, 3077, 3079, 3091, 3114, 3115, 3119, 3140, 3149, 3157, 3185, 3190, 3636
Zero-point energy: 230.0 kcal/mol
Entropy at 298.15 K (vibrations below 60 cm^-1 counted as 60): 688.0 J/(mol K)
Rotational constants (GHz): 0.341, 0.124, 0.109

45
COc1nnc(N(CNC(C)=O)C[C@H]2C[C@@H]3COC[C@H]3[C@H](F)S2)o1
S 2.502 1.207 -0.165
C -2.072 1.268 -1.872
H 3.511 -3.294 -1.496
N -2.759 1.340 3.621
C 2.166 -1.548 0.133
C -1.949 0.403 3.956
H 3.721 -0.956 -4.140
H 1.597 -2.340 0.631
N -0.450 1.125 1.000
C 0.115 -0.115 0.464
H 3.209 -1.651 0.440
H 1.948 -0.923 -4.044
C 1.634 -0.194 0.613
C -2.953 -0.034 5.976
H -2.807 -0.717 6.803
H -3.927 -0.180 5.516
H -0.952 3.084 0.600
H -0.032 2.253 -0.674
H -3.639 -0.026 -2.472
C -3.431 1.042 -2.480
N -2.321 1.759 2.337
H 1.354 0.823 -2.281
H -2.924 2.069 -0.183
H 1.872 -0.066 1.671
O -1.915 -0.348 5.036
N -2.060 1.881 -0.661
H 1.872 -3.791 -1.965
C 2.915 -0.663 -2.123
H -3.402 1.368 -3.516
O 2.864 -2.654 -3.358
H -0.320 -0.962 0.995
H -4.225 1.565 -1.952
C -1.279 1.042 2.074
C 2.590 -2.972 -1.994
F 3.153 1.648 -2.605
O -1.046 0.909 -2.436
C 2.381 0.724 -1.924
C 2.068 -1.689 -1.373
H 1.029 -1.560 -1.695
H -2.858 0.999 6.301
H 3.940 -0.697 -1.744
O -0.977 0.137 3.049
C -0.833 2.156 0.050
C 2.864 -1.232 -3.532
H -0.177 -0.192 -0.582